## Enthalpies of isomers of C7H12O, computed (gas phase, 298.15 K, ±0.8 kJ/mol)

| isomer | ΔH relative to the lowest isomer listed (kJ/mol) |
| --- | --- |
| C=C[C@H]1C[C@@H](C)CO1 | 0.3 |
| C=C[C@H]1C[C@H](C)CO1 | 0.0 |